Bond dissociation enthalpy by substituent, calculated (isolated molecules, 298.15 K, from a machine-learned potential, ±0.6 kcal/mol):

substituent	molecule	product	bond dissociation enthalpy (kcal/mol)
dimethylamino	CN(C)c1ccnc([N+](=O)[O-])c1	CN(C)c1c[c]nc([N+](=O)[O-])c1 + [H]	108.5
isopropyl	CC(C)c1ccnc([N+](=O)[O-])c1	CC(C)c1c[c]nc([N+](=O)[O-])c1 + [H]	108.7
aminomethyl	NCc1ccnc([N+](=O)[O-])c1	NCc1c[c]nc([N+](=O)[O-])c1 + [H]	108.8
methyl	Cc1ccnc([N+](=O)[O-])c1	Cc1c[c]nc([N+](=O)[O-])c1 + [H]	108.8
benzyl	O=[N+]([O-])c1cc(Cc2ccccc2)ccn1	O=[N+]([O-])c1cc(Cc2ccccc2)c[c]n1 + [H]	108.8
H	O=[N+]([O-])c1ccccn1 (2-nitropyridine)	O=[N+]([O-])c1ccc[c]n1 + [H]	108.9
vinyl	C=Cc1ccnc([N+](=O)[O-])c1	C=Cc1c[c]nc([N+](=O)[O-])c1 + [H]	109.0
methylthio	CSc1ccnc([N+](=O)[O-])c1	CSc1c[c]nc([N+](=O)[O-])c1 + [H]	109.1
bromo	O=[N+]([O-])c1cc(Br)ccn1	O=[N+]([O-])c1cc(Br)c[c]n1 + [H]	109.1
acetoxy	CC(=O)Oc1ccnc([N+](=O)[O-])c1	CC(=O)Oc1c[c]nc([N+](=O)[O-])c1 + [H]	109.3
trifluoromethyl	O=[N+]([O-])c1cc(C(F)(F)F)ccn1	O=[N+]([O-])c1cc(C(F)(F)F)c[c]n1 + [H]	109.6
nitro	O=[N+]([O-])c1ccnc([N+](=O)[O-])c1	O=[N+]([O-])c1c[c]nc([N+](=O)[O-])c1 + [H]	110.1